**Calculated geometry (isolated molecules, Å, at the energy minimum)**

**CNN[C@H]1CSCO[C@H]1C(=O)C(C)=O, C8H14N2O3S**

Rotational constants (GHz): 0.951, 0.455, 0.393

28
C8H14N2O3S
C -2.333 0.187 -1.294
C -0.391 1.222 -0.079
H 4.077 0.061 -0.947
H -2.388 2.803 -0.155
H -0.274 -0.289 -1.586
O -1.181 1.623 1.019
H -0.373 2.010 -0.846
N -0.960 -1.216 0.128
C 1.036 1.084 0.421
C -2.463 2.036 0.623
H -0.094 -3.483 1.158
H 0.717 -3.187 -0.386
H -2.306 0.962 -2.062
O 1.835 0.904 -1.807
H 3.217 -0.731 0.404
H 0.356 -1.117 1.645
S -3.488 0.678 0.012
H -2.958 2.447 1.498
H 3.801 0.908 0.608
C -0.931 -0.058 -0.748
H -1.639 -1.054 0.866
C 0.654 -2.868 0.651
O 1.375 1.338 1.552
H -2.723 -0.729 -1.732
C 3.392 0.209 -0.119
N 0.338 -1.446 0.686
H 1.622 -3.019 1.127
C 2.085 0.723 -0.635

**O=C(Nc1cn[nH]n1)c1cn(/C=N/O)nn1, C6H6N8O2**

Rotational constants (GHz): 2.532, 0.185, 0.172

22
C6H6N8O2
C -0.727 -0.941 3.928
C -0.124 -0.060 0.575
N -0.772 0.878 2.418
C -0.126 -1.060 1.509
N -0.533 -0.439 2.638
C 0.237 -0.147 -0.855
N -0.524 1.103 1.170
O 0.595 -1.190 -1.370
O -0.748 -2.479 5.473
N 0.969 0.983 -4.975
H -1.064 -0.219 4.660
H -0.181 1.844 -0.977
H 0.604 2.951 -5.333
H 1.067 -0.734 -3.745
N 0.261 2.422 -3.396
C 0.406 1.218 -2.851
H -0.543 -3.416 5.516
N 0.612 2.210 -4.657
H 0.116 -2.105 1.466
N -0.500 -2.171 4.141
N 0.125 1.041 -1.506
C 0.848 0.312 -3.828

**C[C@H](c1cccnn1)c1snc2cc(C(C)(C)C)ccc12, C17H19N3S**

Rotational constants (GHz): 0.462, 0.180, 0.146

40
C17H19N3S
H -2.418 4.548 0.901
C 1.244 -0.484 -0.807
C -1.243 0.985 4.480
H 0.040 -3.963 -2.767
H -0.918 -2.719 -3.583
C -1.080 -1.460 0.358
H -0.191 5.709 0.980
H 3.102 -1.855 -2.265
H -2.293 1.211 4.290
N 0.686 2.988 2.516
S -2.310 -1.025 2.387
H 1.718 -0.046 -3.464
C -1.635 2.832 1.938
C -0.440 0.965 3.180
C -0.466 2.322 2.513
C 0.485 -1.505 -1.480
H -1.185 0.021 4.983
H -2.547 2.250 1.937
C 0.874 0.038 0.396
C -1.564 4.080 1.369
N 0.758 4.201 1.961
C -0.314 -0.448 1.011
H 0.498 -3.407 -4.375
H -1.264 -2.748 -1.356
H 2.777 -2.949 -3.609
H -0.848 1.748 5.147
H 2.382 -3.435 -1.955
C 2.400 -2.594 -2.648
N -2.189 -1.864 0.997
C 1.051 -0.835 -3.811
H 0.060 -0.403 -3.952
C 0.094 -3.088 -3.415
H 1.465 0.806 0.876
C -0.658 -1.982 -0.897
H 0.608 0.771 3.415
H 2.146 -0.116 -1.275
C -0.907 -0.088 2.217
C -0.328 4.727 1.410
H 1.416 -1.181 -4.779
C 0.995 -2.007 -2.824

**N/C=N\CCF, C3H7FN2**

Rotational constants (GHz): 5.498, 2.919, 2.156

13
C3H7FN2
H -1.197 1.669 0.739
H -0.029 1.355 -0.542
N 1.798 -0.407 -0.388
N 0.198 0.241 1.262
F -0.960 -0.953 -1.235
C -1.618 -0.059 -0.381
H 2.569 -1.041 -0.493
C -0.623 0.881 0.249
H 1.919 -0.741 1.655
H 1.131 -0.460 -1.139
H -2.127 -0.654 0.374
C 1.280 -0.318 0.885
H -2.341 0.484 -0.987

**Cc1csc(C(N)=O)n1, C5H6N2OS**

Rotational constants (GHz): 2.659, 1.090, 0.777

15
C5H6N2OS
C 0.515 0.797 -2.217
H 0.807 -2.650 1.230
H -0.586 -1.315 3.033
H -0.104 2.610 -2.895
N -0.124 1.980 -2.116
S 1.167 -1.579 -0.942
H -0.585 2.221 -1.258
C -0.752 -0.456 2.388
O 1.117 0.406 -3.200
H -0.348 0.430 2.874
C 0.423 -0.037 -0.987
N -0.200 0.322 0.103
C 0.602 -1.760 0.659
C -0.106 -0.659 1.058
H -1.825 -0.310 2.269